**Calculated geometry (gas phase, Å, at the energy minimum)**

**COc1ccc(-c2cccnc2C)cc1, C13H13NO**

Rotational constants (GHz): 1.783, 0.296, 0.269

28
COc1ccc(-c2cccnc2C)cc1 C13H13NO
C 3.251 -1.019 3.414
O 2.999 -1.636 2.167
C 1.964 -1.145 1.436
C 1.725 -1.779 0.216
C 0.690 -1.351 -0.596
C -0.129 -0.278 -0.225
C -1.255 0.136 -1.092
C -2.168 -0.823 -1.530
C -3.235 -0.448 -2.330
C -3.354 0.892 -2.669
N -2.485 1.826 -2.281
C -1.451 1.465 -1.511
C -0.506 2.575 -1.148
C 0.124 0.342 0.995
C 1.158 -0.080 1.828
H 4.101 -1.542 3.839
H 3.499 0.036 3.290
H 2.393 -1.115 4.082
H 2.363 -2.601 -0.075
H 0.518 -1.846 -1.543
H -2.041 -1.853 -1.225
H -3.960 -1.170 -2.676
H -4.175 1.236 -3.285
H -0.545 3.331 -1.928
H -0.805 3.049 -0.212
H 0.513 2.216 -1.029
H -0.505 1.161 1.316
H 1.314 0.422 2.770

**COc1ccc(-c2cccnc2C2CCC2)cc1, C16H17NO**

Rotational constants (GHz): 0.703, 0.250, 0.199

35
COc1ccc(-c2cccnc2C2CCC2)cc1 C16H17NO
C -3.538 -2.672 -3.300
O -2.895 -2.897 -2.060
C -2.284 -1.830 -1.483
C -2.255 -0.549 -2.025
C -1.597 0.471 -1.338
C -0.959 0.239 -0.124
C -0.295 1.347 0.599
C -1.017 2.507 0.880
C -0.418 3.541 1.580
C 0.898 3.374 1.988
N 1.616 2.286 1.715
C 1.046 1.290 1.023
C 1.938 0.123 0.728
C 3.411 0.396 0.339
C 3.817 -0.837 1.175
C 2.475 -0.707 1.924
C -1.004 -1.057 0.405
C -1.656 -2.078 -0.261
H -4.334 -1.932 -3.203
H -3.964 -3.626 -3.593
H -2.826 -2.342 -4.058
H -2.728 -0.331 -2.970
H -1.569 1.462 -1.771
H -2.049 2.578 0.563
H -0.957 4.447 1.818
H 1.403 4.146 2.554
H 1.477 -0.536 -0.005
H 3.752 1.319 0.803
H 3.650 0.401 -0.722
H 4.731 -0.773 1.761
H 3.845 -1.741 0.567
H 1.937 -1.616 2.188
H 2.573 -0.067 2.800
H -0.528 -1.260 1.356
H -1.697 -3.078 0.148